Calculated reaction thermochemistry (isolated molecules, 298.15 K, ±3 kJ/mol)

reaction: ΔH (kJ/mol); Gibbs energy of reaction (kJ/mol)
CC(=O)NCC(C)O + O=C(O)Cc1ccc(Cl)cc1 → CC(=O)NCC(C)OC(=O)Cc1ccc(Cl)cc1 + O: -24.5; -13.1
CC(=O)NCC(C)OC(=O)Cc1ccc(Cl)c([N+](=O)[O-])c1 + O → CC(=O)NCC(C)OC(=O)Cc1ccc(Cl)cc1 + O[N+](=O)[O-]: 106.1; 96.1
CC(C)OC(=O)Cc1ccc(Cl)cc1 + CNC(C)=O → CC(=O)NCC(C)OC(=O)Cc1ccc(Cl)cc1 + C: -30.2; -13.1
CC(=O)NCC(C)(Cl)OC(=O)Cc1ccc(Cl)cc1 + Cl → CC(=O)NCC(C)OC(=O)Cc1ccc(Cl)cc1 + ClCl: 118.1; 110.7
CC(=O)NCC(C)OC(=O)Cc1ccc(Cl)c(Cl)c1 + Cl → CC(=O)NCC(C)OC(=O)Cc1ccc(Cl)cc1 + ClCl: 114.1; 109.9
CC(=O)NCC(C)OC(=O)Cc1ccc(Cl)cc1[N+](=O)[O-] + O → CC(=O)NCC(C)OC(=O)Cc1ccc(Cl)cc1 + O[N+](=O)[O-]: 118.0; 107.6
CC(=O)O + CC(CN)OC(=O)Cc1ccc(Cl)cc1 → CC(=O)NCC(C)OC(=O)Cc1ccc(Cl)cc1 + O: -32.7; -24.0
CC(=O)NCC(C)OC(=O)C(Cl)c1ccc(Cl)cc1 + Cl → CC(=O)NCC(C)OC(=O)Cc1ccc(Cl)cc1 + ClCl: 104.8; 102.2
CC(=O)O + CC(=O)OC(C)CN → CC(=O)NCC(C)OC(C)=O + O: -26.0; -19.4
CC + CC(=O)NCCOC(C)=O → CC(=O)NCC(C)OC(C)=O + C: -27.8; -23.7
CCNC(C)=O + CCOC(C)=O → CC(=O)NCC(C)OC(C)=O + C: -30.1; -16.4
CC(=O)NCC(CCl)OC(C)=O + Cl → CC(=O)NCC(C)OC(C)=O + ClCl: 115.2; 109.2
CC(=O)NCC(C)O + CC(=O)O → CC(=O)NCC(C)OC(C)=O + O: -12.2; -7.5
CC(=O)NCC(C)(Cl)OC(C)=O + Cl → CC(=O)NCC(C)OC(C)=O + ClCl: 120.2; 115.6
CC(=O)OC(CCl)CB(O)O + Cl → CC(=O)OC(C)CB(O)O + ClCl: 118.6; 114.9
CC(=O)O + CC(O)CB(O)O → CC(=O)OC(C)CB(O)O + O: -9.7; -4.8
CB(O)O + CC(=O)OC(C)C → CC(=O)OC(C)CB(O)O + C: -7.9; 5.4
CC(=O)OC(C)C(Cl)B(O)O + Cl → CC(=O)OC(C)CB(O)O + ClCl: 120.8; 118.2
CC + CC(CB(O)O)OC=O → CC(=O)OC(C)CB(O)O + C: -42.4; -41.2
CC(C)CC(C)OC(=O)CCl + Cl → CC(=O)OC(C)CC(C)C + ClCl: 97.6; 93.0
CC + CCCC(C)OC(C)=O → CC(=O)OC(C)CC(C)C + C: -17.5; -11.6
CCC + CCC(C)OC(C)=O → CC(=O)OC(C)CC(C)C + C: -17.5; -8.9
CC(=O)O + CC(C)CC(C)O → CC(=O)OC(C)CC(C)C + O: -19.2; -12.9
CC(=O)OC(C)CC(C)(C)Cl + Cl → CC(=O)OC(C)CC(C)C + ClCl: 136.3; 131.2
CC(=O)OC(C)C + CC(F)F → CC(=O)OC(C)CC(F)F + C: -5.6; 3.4
CC + CC(=O)OCCC(F)F → CC(=O)OC(C)CC(F)F + C: -27.6; -22.6
CC(=O)OC(C)(Cl)CC(F)F + Cl → CC(=O)OC(C)CC(F)F + ClCl: 111.4; 105.5
CC(=O)O + CC(O)CC(F)F → CC(=O)OC(C)CC(F)F + O: -13.5; -7.1
CC(CC(F)F)OC(=O)CCl + Cl → CC(=O)OC(C)CC(F)F + ClCl: 93.1; 86.9
CC + CC(=O)OCCC(N)=O → CC(=O)OC(C)CC(N)=O + C: -30.3; -26.4
CC(=O)O + CC(O)CC(N)=O → CC(=O)OC(C)CC(N)=O + O: -7.4; 0.1
CC(=O)OC(C)C(Cl)C(N)=O + Cl → CC(=O)OC(C)CC(N)=O + ClCl: 113.8; 111.7
CC(=O)OC(C)(Cl)CC(N)=O + Cl → CC(=O)OC(C)CC(N)=O + ClCl: 120.5; 115.7
CC(=O)OC(C)CC(=O)O + N → CC(=O)OC(C)CC(N)=O + O: -7.4; -5.9
CC(CC1CC1)OC(=O)CCl + Cl → CC(=O)OC(C)CC1CC1 + ClCl: 97.6; 93.2
CC(=O)O + CC(O)CC1CC1 → CC(=O)OC(C)CC1CC1 + O: -15.5; -10.8
CC(=O)OC(C)C(Cl)C1CC1 + Cl → CC(=O)OC(C)CC1CC1 + ClCl: 126.9; 122.6
CC(=O)OC(C)CC(C)C → CC(=O)OC(C)CC1CC1 + [H][H]: 156.7; 123.1
CCCCC(C)OC(C)=O → CC(=O)OC(C)CC1CC1 + [H][H]: 150.6; 119.3
CCC1CC1 + CCOC(C)=O → CC(=O)OC(C)CC1CC1 + C: -28.0; -17.1
CCC(C)OC(C)=O + O=C=O → CC(=O)OC(C)CCC(=O)O: 25.7; 73.0
CC(=O)OC(C)CC(Cl)C(=O)O + Cl → CC(=O)OC(C)CCC(=O)O + ClCl: 106.7; 101.2
CC(=O)O + CC(O)CCC(=O)O → CC(=O)OC(C)CCC(=O)O + O: -14.9; -8.8
CCCC(C)OC(C)=O + O=CO → CC(=O)OC(C)CCC(=O)O + C: -43.4; -31.9
CC(=O)OC(C)C(Cl)CC(=O)O + Cl → CC(=O)OC(C)CCC(=O)O + ClCl: 117.5; 116.1
CC + CC(CCC(=O)O)OC=O → CC(=O)OC(C)CCC(=O)O + C: -41.7; -39.3
CNC(=O)CCC(C)OC(C)=O + O → CC(=O)OC(C)CCC(=O)O + CN: 26.3; 24.8
COC(=O)CCC(C)OC(C)=O + O → CC(=O)OC(C)CCC(=O)O + CO: 21.8; 15.9